One bond to hydrogen stretched or pressed, calculated positions (Å) and forces (kcal/mol/Å, ±0.2). Atoms in the order of the SMILES, hydrogens last

molecule	bond	relaxed length (Å)	length (Å)	force on H, away from its neighbour (kcal/mol/Å)	energy above the relaxed shape (kcal/mol)
O=C(CCCl)/N=C/S	S8–H14	1.339	1.741	-89.7	25.6
C/N=C\CC(N)=O	C3–H11	1.087	1.196	-60.8	3.7
C#CCCC(=O)OC(=O)CC(C)=O	C4–H17	1.090	0.960	146.1	8.3
C[S@@](=O)/C=C\[C@H](O)F	O7–H15	0.984	0.865	174.8	8.8

O=C(CCCl)/N=C/S:

atom x y z Fx Fy Fz
O1 1.797 -1.084 -0.748 0.5 -0.8 -0.3
C2 0.857 -0.346 -0.590 -0.2 0.6 0.3
C3 -0.353 -0.336 -1.492 -0.1 -0.2 0.0
C4 -1.654 -0.246 -0.724 -0.3 -0.2 -0.5
Cl5 -1.829 -1.644 0.378 0.0 0.1 0.1
N6 0.810 0.651 0.419 -0.4 -1.6 -2.4
C7 1.257 0.285 1.554 -1.6 7.4 1.2
S8 1.377 1.335 2.926 -27.8 68.6 -41.5
H9 -0.319 -1.226 -2.114 0.1 -0.1 -0.1
H10 -0.275 0.544 -2.135 0.0 0.3 -0.2
H11 -1.689 0.644 -0.106 0.0 0.2 0.3
H12 -2.509 -0.266 -1.393 0.3 -0.1 0.2
H13 1.598 -0.733 1.749 0.5 -0.4 1.2
H14 0.805 2.746 2.081 29.2 -73.9 41.7

C/N=C\CC(N)=O:

atom x y z Fx Fy Fz
C1 0.979 0.799 -1.501 0.6 -1.0 -0.7
N2 -0.314 1.322 -1.096 -5.5 -1.2 2.6
C3 -1.124 0.572 -0.463 -46.1 25.6 12.3
C4 -0.911 -0.852 -0.021 -3.1 0.4 1.2
C5 -0.035 -1.050 1.214 0.1 -0.5 -0.1
N6 0.370 0.076 1.852 0.4 1.4 -0.2
O7 0.249 -2.165 1.602 -0.4 0.6 -0.3
H8 0.988 0.718 -2.588 -0.1 0.1 0.5
H9 1.250 -0.168 -1.073 0.0 0.3 -0.1
H10 1.741 1.527 -1.231 0.2 0.2 0.3
H11 -2.169 1.071 -0.163 53.1 -25.4 -15.2
H12 -0.467 -1.457 -0.809 0.1 0.2 -0.4
H13 -1.873 -1.307 0.219 1.0 0.3 -0.2
H14 0.988 -0.028 2.636 -0.1 -0.2 0.0
H15 0.235 0.985 1.449 -0.1 -0.8 0.4

C#CCCC(=O)OC(=O)CC(C)=O:

atom x y z Fx Fy Fz
C1 3.791 -2.404 -1.789 0.6 -1.1 0.1
C2 3.205 -1.355 -1.875 -0.8 1.5 0.1
C3 2.468 -0.097 -1.964 -0.5 0.2 -2.0
C4 1.051 -0.250 -1.415 -1.6 38.2 -134.3
C5 0.291 1.039 -1.553 -0.1 0.5 -2.2
O6 0.598 1.962 -2.238 -0.1 0.8 -0.4
O7 -0.813 1.205 -0.708 0.9 0.0 0.0
C8 -1.621 0.158 -0.384 -0.4 0.9 1.3
O9 -1.723 -0.844 -1.028 0.0 -1.2 -0.8
C10 -2.363 0.461 0.885 0.0 0.2 -0.1
C11 -1.441 0.256 2.080 0.4 -0.2 -0.3
C12 -2.010 0.614 3.422 0.4 0.0 0.4
O13 -0.320 -0.175 1.934 -0.4 0.2 0.0
H14 4.315 -3.323 -1.718 0.1 -0.2 0.0
H15 2.999 0.677 -1.413 0.1 0.3 0.4
H16 2.425 0.234 -3.001 0.4 -0.1 0.1
H17 1.054 -0.513 -0.492 1.4 -40.3 140.4
H18 0.510 -1.024 -1.957 -0.1 0.7 -2.4
H19 -3.218 -0.208 0.971 0.0 -0.2 0.1
H20 -2.724 1.489 0.882 0.1 0.0 0.0
H21 -2.958 0.102 3.580 -0.2 -0.1 -0.1
H22 -2.209 1.686 3.457 -0.1 0.0 0.0
H23 -1.305 0.347 4.203 -0.2 0.1 -0.1

C[S@@](=O)/C=C\[C@H](O)F:

atom x y z Fx Fy Fz
C1 -0.419 0.163 2.116 -0.5 0.2 0.7
S2 0.803 1.041 1.132 5.2 -2.9 -0.2
O3 1.893 0.066 0.837 -3.6 3.9 1.3
C4 -0.215 1.276 -0.313 -0.9 -0.2 0.1
C5 -0.416 0.464 -1.353 -0.2 0.0 0.0
C6 0.037 -0.954 -1.602 -2.7 2.1 -5.0
O7 0.485 -1.666 -0.538 -121.5 -89.7 -84.1
F8 1.012 -0.868 -2.596 -0.7 -1.0 1.8
H9 -0.675 -0.760 1.602 -0.1 0.0 0.2
H10 -1.291 0.802 2.243 -0.1 -0.2 0.1
H11 0.043 -0.040 3.080 -0.1 0.2 -0.7
H12 -0.641 2.272 -0.328 -0.2 0.0 -0.3
H13 -1.005 0.870 -2.169 0.6 -0.6 0.2
H14 -0.789 -1.512 -2.042 0.4 -0.1 0.4
H15 1.094 -1.213 -0.124 124.4 88.3 85.5